Computed geometry (isolated molecules, Å, at the energy minimum)

**C=C(N)/C=C\C(C)C, C7H13N**

Rotational constants (GHz): 3.624, 1.111, 1.008

21
C=C(N)/C=C\C(C)C
C 0.9975 0.3179 2.2049
H -2.3766 -1.0768 -0.2875
H -0.2272 2.6335 1.3036
H -0.8755 -3.1263 -1.0003
C -0.6020 -1.1850 -1.5208
H 1.1305 0.1936 0.0663
C 0.4473 2.1558 0.5905
H 1.4414 2.5800 0.7336
H 1.9933 0.7375 2.3484
C 0.1449 -0.3880 -2.2991
N -0.8353 -2.5358 -1.8153
H 0.6770 -0.7788 -3.1557
C 0.4707 0.6431 0.8088
C -0.9039 0.0717 0.6388
H -1.6045 0.3219 1.4314
H 1.0530 -0.7582 2.3644
C -1.3577 -0.7098 -0.3491
H 0.1880 0.6723 -2.1124
H 0.3425 0.7391 2.9700
H -0.2091 -2.9147 -2.5076
H 0.1059 2.4069 -0.4129

**C=C(N)/C=C\C(N)=O, C5H8N2O**

Rotational constants (GHz): 4.961, 1.223, 1.006

16
C=C(N)/C=C\C(N)=O
H 0.1145 0.0840 -2.2921
H -3.2336 0.4602 0.5671
O 2.0715 0.3491 0.3247
C 0.2356 0.0689 -1.2155
C -1.1843 0.0973 0.9385
H 0.7483 0.0706 1.5547
H 2.1595 -0.8474 -2.5815
H -1.8059 0.2271 -1.0850
H -2.7595 0.3049 2.3502
N -0.1801 -0.2268 1.8274
N 2.5003 -0.4252 -1.7400
H 3.4610 -0.5603 -1.4835
C -0.9016 0.1376 -0.4960
H -0.4060 -0.0496 2.7910
C 1.6482 0.0045 -0.7698
C -2.4680 0.3052 1.3096

**C=C(N)/C=C/C=O, C5H7NO**

Rotational constants (GHz): 8.485, 1.182, 1.040

14
C=C(N)/C=C/C=O
O 0.3762 -1.2501 3.5154
H 1.1252 -0.3584 -2.4399
H -0.1939 0.7605 -3.1021
H -0.9884 0.0285 1.6587
H -1.7225 1.6708 -1.4624
C -0.0431 -0.3958 1.3482
H 1.3634 -0.7865 -0.1512
C -0.2316 0.3836 -1.0130
H -1.3707 1.5848 0.1575
C 0.2649 0.2656 -2.2582
C 0.7257 -1.1190 2.3627
C 0.4209 -0.3082 0.0904
N -1.4033 1.0790 -0.7131
H 1.6773 -1.5547 2.0069

**C=C(N)/C=C/CF, C5H8FN**

Rotational constants (GHz): 7.292, 1.114, 1.006

15
C=C(N)/C=C/CF
C 1.0448 0.5453 0.2416
F 2.9644 1.6074 -0.6249
H -0.8719 -2.8045 0.3909
H 0.5830 -2.0848 0.0556
H 2.0723 2.2442 1.0478
C -2.3231 -0.8239 -0.2952
C 1.7842 1.8252 0.0836
H -2.9288 -1.7139 -0.2014
C -0.2172 0.3872 -0.1723
N -0.3314 -1.9576 0.4603
H -2.8090 0.0939 -0.5858
H -0.7263 1.2141 -0.6534
H 1.5697 -0.2549 0.7485
C -1.0061 -0.8347 -0.0280
H 1.1954 2.5570 -0.4675

**C=C(N)/C=C\CO, C5H9NO**

Rotational constants (GHz): 5.098, 1.777, 1.416

16
C=C(N)/C=C\CO
H -2.8227 0.2034 1.4138
H -1.9257 -0.9454 -0.3416
N 0.4453 1.0015 1.0843
H 2.1116 -1.6163 -0.5146
H -1.7953 1.2518 2.5429
H 0.5290 1.4326 1.9900
H 1.2912 0.9302 -1.3509
O 2.2111 -0.6622 -0.5341
H -0.4571 -1.3732 -2.0864
C -0.7944 0.4019 0.8740
H 1.6284 -0.3652 -2.5015
C 1.2765 -0.1469 -1.4927
C -0.9620 -0.4533 -0.3029
H 1.2379 0.4114 0.8698
C -1.8633 0.6271 1.6636
C -0.1105 -0.6975 -1.3137

**C=C(N)/C=C/Cl, C4H6ClN**

Rotational constants (GHz): 8.953, 1.240, 1.093

12
C=C(N)/C=C/Cl
H 0.4890 -1.8177 -0.0969
H 0.2711 1.7487 -0.7255
H -1.8726 -1.5705 0.2725
C 0.6259 -0.7493 -0.0043
N -0.3912 1.4589 -0.0223
H 2.0759 0.7994 0.2253
C 1.8588 -0.2477 0.0882
H -2.6942 0.0869 0.1693
C -0.5816 0.0718 0.0193
H -1.2543 1.9686 -0.1240
C -1.7888 -0.5025 0.1512
Cl 3.2620 -1.2466 0.0472